Vibrations (computed, gas phase, harmonic)

CO[C@H]1CCC(=O)[C@@H](O)C1, C7H12O3:

Harmonic vibrations (cm^-1): 63, 84, 137, 165, 194, 261, 300, 358, 369, 391, 442, 477, 490, 512, 613, 713, 759, 853, 905, 926, 997, 1002, 1065, 1092, 1125, 1133, 1144, 1159, 1184, 1197, 1229, 1265, 1269, 1284, 1313, 1334, 1352, 1382, 1394, 1413, 1450, 1478, 1482, 1495, 1504, 1512, 1519, 1775, 2950, 2974, 3003, 3035, 3048, 3053, 3066, 3110, 3112, 3127, 3143, 3709
Zero-point energy: 5.139 eV
Entropy at 298.15 K (vibrations below 60 cm^-1 counted as 60): 409.1 J/(mol K)
Rotational constants (GHz): 2.414, 0.892, 0.692

CO[C@H]1CCC(=O)[C@H](S)C1, C7H12O2S:

Harmonic vibrations (cm^-1): 52, 61, 118, 149, 212, 235, 249, 273, 319, 342, 387, 430, 502, 557, 628, 715, 724, 819, 844, 870, 915, 946, 976, 1004, 1052, 1091, 1098, 1140, 1148, 1164, 1186, 1214, 1234, 1255, 1284, 1336, 1344, 1355, 1381, 1384, 1398, 1477, 1479, 1487, 1496, 1509, 1520, 1771, 2678, 2991, 3002, 3047, 3052, 3055, 3060, 3064, 3102, 3108, 3130, 3142
Zero-point energy: 4.994 eV
Entropy at 298.15 K (vibrations below 60 cm^-1 counted as 60): 424.7 J/(mol K)
Rotational constants (GHz): 1.631, 0.891, 0.648

CO[C@H]1CCC(=O)[C@@H](S)C1, C7H12O2S:

Harmonic vibrations (cm^-1): 73, 85, 137, 146, 211, 213, 270, 318, 354, 384, 395, 450, 484, 546, 630, 672, 741, 783, 826, 866, 912, 930, 986, 1014, 1052, 1088, 1097, 1145, 1149, 1181, 1189, 1234, 1259, 1265, 1290, 1299, 1349, 1372, 1383, 1392, 1401, 1472, 1479, 1486, 1493, 1505, 1521, 1773, 2704, 2990, 3006, 3032, 3048, 3064, 3069, 3095, 3096, 3106, 3131, 3139
Zero-point energy: 5.008 eV
Entropy at 298.15 K (vibrations below 60 cm^-1 counted as 60): 415.9 J/(mol K)
Rotational constants (GHz): 1.551, 1.043, 0.763

CO[C@H]1CCC(=O)[C@H](SC)C1, C8H14O2S:

Harmonic vibrations (cm^-1): 57, 62, 79, 91, 141, 161, 186, 202, 236, 278, 300, 362, 414, 444, 487, 515, 568, 701, 724, 740, 775, 834, 912, 951, 974, 985, 991, 1034, 1049, 1087, 1137, 1147, 1157, 1184, 1202, 1233, 1243, 1278, 1278, 1293, 1338, 1354, 1361, 1365, 1402, 1416, 1471, 1473, 1482, 1488, 1490, 1504, 1510, 1518, 1760, 2978, 3004, 3038, 3042, 3048, 3049, 3065, 3079, 3096, 3105, 3124, 3141, 3141, 3151
Zero-point energy: 5.795 eV
Entropy at 298.15 K (vibrations below 60 cm^-1 counted as 60): 461.9 J/(mol K)
Rotational constants (GHz): 1.511, 0.666, 0.524